Computed geometry and vibrations (gas phase, Å, at the energy minimum)

C=CC[C@@H](O)/C=C/C1CC1, C9H14O:

Frequencies (harmonic, cm-1): 38, 67, 88, 120, 130, 153, 260, 297, 312, 368, 410, 420, 448, 519, 637, 730, 782, 823, 834, 851, 892, 909, 925, 946, 955, 983, 994, 1026, 1049, 1051, 1075, 1076, 1132, 1164, 1192, 1205, 1220, 1232, 1271, 1281, 1319, 1325, 1346, 1364, 1411, 1429, 1456, 1474, 1488, 1513, 1688, 1726, 3038, 3050, 3096, 3132, 3140, 3144, 3147, 3150, 3159, 3167, 3231, 3235, 3245, 3776
Zero-point energy: 551 kJ/mol
Entropy at 298.15 K (vibrations below 60 cm^-1 counted as 60): 435.3 J/(mol K)
Rotational constants (GHz): 2.512, 0.600, 0.555

24
C=CC[C@@H](O)/C=C/C1CC1
H 0.486 -0.064 -3.050
C -2.693 -0.332 -2.314
H -1.536 1.408 -0.598
C 1.646 -0.217 3.251
H -1.051 -1.399 -1.585
H -3.060 0.537 -2.843
H -0.068 0.874 1.336
C -1.386 -0.520 -2.123
H -0.427 -0.984 3.082
H 2.574 -0.517 3.712
H 2.140 -1.316 1.396
H 0.947 1.962 -1.733
C 0.947 0.311 -0.395
H 0.832 -2.284 3.283
O -0.780 1.991 -0.725
H -0.757 1.177 -3.250
H 1.305 0.775 3.510
H 1.718 -0.317 -0.833
C 0.233 1.229 -1.349
C -0.335 0.456 -2.550
H -3.422 -1.048 -1.963
C 0.693 0.227 0.910
C 1.384 -0.681 1.839
C 0.611 -1.268 2.994

C=CC[C@@H](O)/C=C\C1CC1, C9H14O:

Frequencies (harmonic, cm-1): 21, 54, 69, 100, 150, 172, 243, 298, 310, 344, 381, 416, 462, 564, 627, 659, 770, 779, 831, 843, 891, 919, 938, 956, 966, 998, 1014, 1031, 1050, 1060, 1072, 1077, 1129, 1133, 1194, 1205, 1223, 1234, 1271, 1286, 1316, 1333, 1338, 1380, 1402, 1457, 1468, 1474, 1491, 1513, 1694, 1708, 3026, 3037, 3094, 3129, 3140, 3145, 3150, 3155, 3156, 3195, 3232, 3233, 3246, 3835
Zero-point energy: 551 kJ/mol
Entropy at 298.15 K (vibrations below 60 cm^-1 counted as 60): 439.1 J/(mol K)
Rotational constants (GHz): 1.650, 0.820, 0.607

24
C=CC[C@@H](O)/C=C\C1CC1
H 1.449 0.105 2.654
C 1.550 0.002 -0.043
C -1.762 -0.132 2.679
H -2.567 -0.848 2.595
C -0.572 -0.358 2.124
H -1.957 0.774 3.238
H 0.140 1.566 0.347
H -1.251 0.427 -3.580
C 1.005 1.097 0.823
C -1.193 -1.347 -2.247
H 0.325 1.453 2.814
C -0.593 -0.303 -3.134
C 0.951 -0.550 -1.104
H -2.260 -1.331 -2.086
C -0.381 -0.226 -1.640
H 0.259 -0.580 -3.736
H 2.364 2.351 0.212
H -0.745 -2.330 -2.250
H 1.480 -1.336 -1.634
H -0.949 0.528 -1.117
O 2.010 2.081 1.063
C 0.582 0.591 2.198
H 2.529 -0.358 0.255
H -0.412 -1.275 1.568

CC1(C)SCC[C@@H]2C[C@H](B(O)O)CC[C@@H]2[C@H]1S, C12H23BO2S2:

Frequencies (harmonic, cm-1): 24, 43, 51, 81, 119, 156, 180, 185, 212, 234, 244, 256, 264, 276, 289, 302, 326, 356, 364, 370, 388, 413, 432, 444, 461, 487, 498, 529, 543, 588, 609, 662, 666, 699, 713, 794, 799, 833, 860, 875, 892, 915, 922, 956, 959, 969, 986, 1011, 1026, 1034, 1036, 1052, 1075, 1090, 1112, 1124, 1141, 1146, 1156, 1176, 1194, 1217, 1222, 1239, 1262, 1282, 1290, 1294, 1305, 1312, 1328, 1347, 1367, 1370, 1381, 1386, 1396, 1403, 1403, 1415, 1422, 1435, 1471, 1482, 1487, 1488, 1493, 1496, 1501, 1507, 1510, 2703, 2982, 2985, 3000, 3014, 3018, 3024, 3030, 3038, 3041, 3042, 3061, 3068, 3071, 3077, 3086, 3094, 3107, 3115, 3129, 3139, 3853, 3876
Zero-point energy: 907 kJ/mol
Entropy at 298.15 K (vibrations below 60 cm^-1 counted as 60): 561.7 J/(mol K)
Rotational constants (GHz): 0.659, 0.240, 0.201

40
CC1(C)SCC[C@@H]2C[C@H](B(O)O)CC[C@@H]2[C@H]1S
C -3.415 0.842 -1.491
H -2.127 2.644 -2.850
H -3.851 0.915 -2.488
H -1.662 3.045 -1.195
C -1.501 2.339 -2.013
H 0.934 -0.692 4.396
C -1.205 0.477 -0.264
H -0.465 2.417 -2.336
C -1.887 0.923 -1.591
H -3.729 -0.101 -1.045
C 1.015 1.316 0.912
C 1.816 -0.875 1.896
H 0.814 0.199 -3.045
C 1.085 -0.709 -0.527
C 0.587 -1.521 -1.721
H 2.549 -3.529 3.823
H 2.846 -0.669 1.574
H 2.121 -0.420 -0.743
C 0.186 -0.686 -2.930
H 1.658 1.021 2.936
S -2.041 1.234 1.183
O 1.378 -1.540 4.377
H 0.292 -1.267 -3.846
H 0.573 1.260 -1.142
H 0.112 0.271 2.554
H 0.516 2.258 1.139
B 1.912 -1.828 3.151
C 1.120 -1.579 0.725
H 1.625 -2.521 0.499
C 0.347 0.624 -0.287
C 1.119 0.456 2.169
H 1.385 -2.212 -2.004
H 2.031 1.574 0.595
O 2.557 -3.021 3.009
H -1.468 -0.575 -0.117
H 0.093 -1.840 1.010
H -3.801 1.657 -0.884
H -0.265 -2.139 -1.430
H -1.687 2.505 0.968
S -1.567 -0.252 -2.966

COC[C@@H](Br)COC(C)=O, C6H11BrO3:

Frequencies (harmonic, cm-1): 64, 72, 85, 98, 130, 136, 166, 187, 243, 288, 297, 324, 390, 447, 475, 597, 652, 763, 858, 929, 948, 995, 1005, 1068, 1081, 1136, 1150, 1170, 1184, 1201, 1239, 1260, 1276, 1324, 1371, 1402, 1422, 1432, 1480, 1481, 1487, 1495, 1501, 1512, 1522, 1802, 3002, 3008, 3052, 3065, 3068, 3089, 3123, 3140, 3142, 3156, 3180
Zero-point energy: 450 kJ/mol
Entropy at 298.15 K (vibrations below 60 cm^-1 counted as 60): 461.2 J/(mol K)
Rotational constants (GHz): 1.645, 0.502, 0.421

21
COC[C@@H](Br)COC(C)=O
H -1.333 -1.545 2.637
H -0.914 -2.945 1.613
H 0.914 1.613 -0.062
C 0.340 1.271 -0.930
Br 2.610 0.868 -2.540
C 1.617 -0.938 -0.668
C -1.082 -1.871 1.635
O 0.546 -1.636 -0.028
C -1.586 1.746 0.284
O -0.930 0.799 -0.534
C 0.141 -1.148 1.164
H 0.441 -0.319 -2.371
H 2.270 -0.489 0.078
H -1.022 1.914 1.205
H 0.230 2.106 -1.629
O 0.700 -0.258 1.751
H -1.711 2.697 -0.241
H 2.162 -1.688 -1.234
H -2.564 1.340 0.525
C 1.070 0.125 -1.604
H -1.897 -1.645 0.950

CSCc1ccnnc1NC(=O)C1([C@@H](C)CB(O)O)CCCCC1, C16H26BN3O3S:

Frequencies (harmonic, cm-1): 24, 46, 60, 66, 75, 77, 84, 91, 106, 119, 127, 155, 162, 178, 185, 196, 208, 243, 248, 265, 297, 308, 321, 327, 344, 356, 382, 414, 429, 439, 455, 476, 491, 492, 537, 550, 584, 601, 609, 622, 651, 662, 705, 720, 739, 749, 779, 786, 789, 799, 821, 851, 860, 863, 883, 888, 909, 922, 934, 949, 966, 980, 981, 984, 1007, 1020, 1039, 1052, 1065, 1077, 1085, 1094, 1100, 1116, 1124, 1147, 1152, 1185, 1188, 1194, 1204, 1231, 1242, 1257, 1270, 1280, 1302, 1310, 1314, 1329, 1340, 1358, 1358, 1369, 1376, 1380, 1388, 1398, 1406, 1414, 1423, 1431, 1465, 1469, 1474, 1480, 1483, 1490, 1493, 1498, 1499, 1509, 1514, 1518, 1526, 1605, 1627, 1737, 3015, 3016, 3025, 3027, 3028, 3036, 3043, 3045, 3054, 3063, 3068, 3073, 3078, 3080, 3086, 3108, 3117, 3133, 3137, 3143, 3149, 3183, 3203, 3609, 3719, 3844
Zero-point energy: 1109 kJ/mol
Entropy at 298.15 K (vibrations below 60 cm^-1 counted as 60): 684.0 J/(mol K)
Rotational constants (GHz): 0.303, 0.191, 0.145

50
CSCc1ccnnc1NC(=O)C1([C@@H](C)CB(O)O)CCCCC1
H 1.819 -1.279 1.955
O -0.476 -1.851 0.557
H -3.640 -0.766 2.166
H 0.660 -2.616 -1.970
C 1.566 -0.740 -0.073
H 1.739 -2.857 0.265
C -4.077 2.110 1.987
H 0.221 0.467 2.174
H -4.007 3.127 2.364
C 3.546 -0.129 1.471
C 1.261 0.773 2.031
C 2.276 -1.521 -2.880
B 1.302 2.209 1.368
H 3.823 -0.062 2.524
H 2.012 -1.811 -3.897
H 3.830 0.811 1.004
H 0.648 -0.141 -2.760
C 2.033 0.277 -1.127
C -3.062 -0.289 0.172
H 3.369 -1.498 -2.825
H -5.164 -0.670 0.337
N -0.719 0.139 -0.499
H 2.152 0.606 -3.248
S -2.491 1.327 2.323
C 2.113 -2.129 -0.453
C -2.086 -0.001 -0.798
H -0.632 2.403 1.171
H -0.251 0.751 -1.148
H -5.554 -0.310 -2.112
H 2.374 3.718 0.821
H 2.152 -3.528 -2.085
H 1.669 0.887 3.041
O 0.182 2.888 0.986
O 2.502 2.840 1.190
H 3.201 -2.104 -0.368
C 0.042 -0.891 0.015
C -4.567 -0.219 -1.682
H -4.877 1.589 2.511
N -2.362 0.227 -2.078
H -1.903 -0.913 1.863
C -4.342 -0.430 -0.323
H -4.283 2.139 0.919
N -3.611 0.139 -2.529
H 3.116 0.368 -1.028
C -2.792 -0.327 1.641
C 2.043 -0.382 1.371
C 1.725 -0.135 -2.571
H 4.131 -0.934 1.030
C 1.747 -2.537 -1.875
H 1.643 1.278 -0.925

CCC[C@@H](Br)C(=O)O, C5H9BrO2:

Frequencies (harmonic, cm-1): 53, 74, 105, 128, 154, 246, 273, 285, 327, 521, 557, 622, 674, 750, 810, 832, 913, 933, 1055, 1082, 1126, 1135, 1168, 1214, 1267, 1308, 1334, 1343, 1402, 1419, 1430, 1485, 1501, 1509, 1515, 1819, 3031, 3039, 3057, 3074, 3107, 3116, 3122, 3132, 3770
Zero-point energy: 364 kJ/mol
Entropy at 298.15 K (vibrations below 60 cm^-1 counted as 60): 412.6 J/(mol K)
Rotational constants (GHz): 1.732, 0.853, 0.634

17
CCC[C@@H](Br)C(=O)O
H -1.278 3.130 1.661
C -0.399 -0.525 -0.514
C -1.027 0.850 -0.552
O -1.257 0.855 1.846
C -1.160 1.471 0.819
H -0.963 -1.148 0.181
H 2.739 -1.804 0.237
H -0.503 1.532 -1.215
H 1.143 -0.005 0.892
C 1.693 -1.850 -0.062
H -0.484 -0.971 -1.506
C 1.066 -0.464 -0.095
Br -2.845 0.759 -1.264
O -1.153 2.814 0.757
H 1.617 0.175 -0.790
H 1.170 -2.492 0.646
H 1.643 -2.324 -1.042